**Isomers (computed, gas phase, 298.15 K)**

C8H9FO3 (±0.01 eV):

isomer	relative enthalpy (eV)
C=C/C=C(\CC(=O)O)C(=O)CF	0.000
C=C/C=C(/CC(=O)O)C(=O)CF	0.075

C16H22OS2 (±0.04 eV):

isomer	relative enthalpy (eV)
c1ccc2c(c1)COC[C@H]2CCCC1SCCCS1	0.000
C=C[C@H]1CCSCC[C@@H]1[C@H](OC)Sc1ccccc1	1.047